**Conformers of NN1CC[C@@H](Cl)C1, computed (isolated molecules, atoms numbered as in the SMILES, hydrogens last, machine-learned potential, ±0.4 kJ/mol)**

conformer	shape	relative energy (kJ/mol)
1	H8-N1-N2-C3 -35°	0.0
2	H8-N1-N2-C3 82°	2.0
3	H8-N1-N2-C3 69°	9.4
4	H8-N1-N2-C3 177°	10.2
5	H8-N1-N2-C3 -173°	10.2